Molecules in contact (calculated, isolated molecules, best geometry found, against the relaxed molecules far apart, machine-learned potential, ±0.1 kcal/mol)

pair                                        binding energy (kcal/mol)
ammonium, [NH4+] with [SiH4]                6.0
formate, O=C[O-] with ethanol, CCO          19.9
C=C(C)C1CC1 with furan, c1ccoc1             2.9
N#C[C@@H](O)CBr with aniline, Nc1ccccc1     9.9
CO[SiH2]C with bromomethane, CBr            3.7
CC(=O)C#[N+][O-] with hydrogen bromide, Br  4.5
CC(=O)SCF with chloromethane, CCl           4.6
CC(=O)C=O with acetylene, C#C               3.3